Reaction enthalpies from bond strengths, computed (isolated molecules, 298.15 K, bond dissociation enthalpies in kJ/mol, machine-learned potential, ±2 kJ/mol)

OCC1C=CCC1 + CCl (chloromethane) → COCC1C=CCC1 + Cl (hydrogen chloride)
Broken: O-H in OCC1C=CCC1 442, C-Cl in CCl (chloromethane) 350
Formed: O-C in COCC1C=CCC1 350, H-Cl in Cl (hydrogen chloride) 431
ΔH = 792 - 781 = 11 kJ/mol

SC1CCC=C1C1CC1 + C (methane) → CC1=CCCC1S + C1CC1 (cyclopropane)
Broken: C-C in SC1CCC=C1C1CC1 484, C-H in C (methane) 438
Formed: C-C in CC1=CCCC1S 450, C-H in C1CC1 (cyclopropane) 455
ΔH = 922 - 905 = 17 kJ/mol